Calculated positions (Å) and forces (eV/Å, ±0.009), distorted molecules. Atoms in the order of the SMILES, hydrogens last

C#CCc1ccc(CCl)o1

Energy above the relaxed shape: 0.415 eV

atom x y z Fx Fy Fz
C1 1.921 -2.436 1.916 -4.923 5.537 0.461
C2 1.125 -1.537 1.991 0.019 -0.023 -0.007
C3 0.157 -0.441 2.074 0.011 0.012 0.012
C4 -0.411 -0.065 0.750 0.016 0.002 0.009
C5 -1.656 -0.152 0.220 -0.046 -0.016 0.006
C6 -1.563 0.376 -1.107 0.023 0.014 -0.026
C7 -0.266 0.739 -1.280 -0.042 -0.002 0.013
C8 0.459 1.354 -2.402 0.003 -0.011 -0.006
Cl9 0.752 3.110 -2.137 0.005 0.003 0.005
O10 0.450 0.476 -0.152 0.015 -0.001 0.002
H11 2.541 -3.133 1.858 4.897 -5.507 -0.457
H12 -0.668 -0.730 2.725 -0.002 -0.007 0.002
H13 0.636 0.428 2.527 0.002 -0.007 -0.006
H14 -2.528 -0.546 0.711 0.017 0.006 -0.007
H15 -2.351 0.477 -1.833 0.007 -0.004 0.004
H16 -0.120 1.268 -3.314 0.002 0.000 -0.003
H17 1.437 0.902 -2.537 -0.005 0.005 -0.003

CP(C)C[C@@H](F)OC(F)(F)F

Energy above the relaxed shape: 0.913 eV

atom x y z Fx Fy Fz
C1 0.398 -0.587 1.865 -0.826 4.546 0.117
P2 -1.107 -0.069 0.880 0.194 -0.770 0.149
C3 -1.770 1.212 1.993 2.421 2.981 -1.707
C4 -0.351 1.015 -0.438 0.008 -2.088 0.519
C5 0.055 0.229 -1.638 1.960 0.170 -0.621
F6 0.558 1.147 -2.604 -0.613 -1.455 1.079
O7 1.197 -0.649 -1.233 -1.816 4.225 0.620
C8 1.384 -1.689 -1.948 1.981 -2.902 -0.992
F9 2.588 -2.213 -1.534 -1.437 0.001 -0.330
F10 0.400 -2.565 -1.784 -0.122 -0.849 0.307
F11 1.485 -1.547 -3.264 0.038 0.688 -0.222
H12 0.975 -1.187 1.304 1.691 -2.677 -1.755
H13 0.097 -0.981 2.795 -0.198 -0.578 0.986
H14 1.083 0.323 2.005 -1.090 -0.943 0.226
H15 -2.096 0.826 2.894 -0.531 -0.844 1.817
H16 -2.571 1.790 1.541 -0.274 -0.271 -0.185
H17 -0.941 2.027 2.166 -1.352 -1.528 0.057
H18 0.492 1.531 -0.054 0.719 0.751 0.214
H19 -1.129 1.642 -0.750 -0.977 1.264 -0.402
H20 -0.711 -0.395 -2.113 0.225 0.281 0.124

CC(=O)N\C=C/C=C/C=C/[S@@](C)=O

Energy above the relaxed shape: 0.371 eV

atom x y z Fx Fy Fz
C1 -2.057 -2.653 3.879 -0.010 -0.017 0.001
C2 -2.069 -3.152 2.458 0.045 0.054 -0.002
O3 -2.651 -4.158 2.115 -0.021 -0.033 -0.011
N4 -1.386 -2.358 1.561 -0.019 -0.027 0.025
C5 -1.327 -2.654 0.208 0.005 0.012 -0.023
C6 -0.698 -1.910 -0.721 0.005 0.014 0.011
C7 0.009 -0.679 -0.472 0.038 0.089 0.100
C8 0.640 0.038 -1.426 0.003 1.997 5.936
C9 1.327 1.274 -1.139 -0.004 0.035 0.150
C10 1.949 2.025 -2.057 -0.009 -0.014 -0.025
S11 2.809 3.484 -1.542 0.014 0.007 -0.016
C12 1.802 4.642 -2.484 -0.019 -0.007 0.011
O13 2.490 3.703 -0.114 -0.009 0.002 0.011
H14 -1.224 -1.985 4.086 0.009 0.004 0.000
H15 -2.018 -3.509 4.546 0.001 0.005 -0.001
H16 -2.988 -2.119 4.068 -0.007 0.002 0.000
H17 -0.916 -1.544 1.913 0.002 0.011 0.002
H18 -1.848 -3.565 -0.044 -0.004 -0.009 -0.002
H19 -0.732 -2.270 -1.740 -0.001 -0.013 -0.020
H20 0.041 -0.287 0.540 -0.013 -0.015 0.027
H21 0.633 -0.274 -2.329 -0.041 -2.124 -6.158
H22 1.342 1.631 -0.114 0.009 0.016 -0.004
H23 2.026 1.763 -3.106 0.006 0.009 -0.004
H24 0.774 4.557 -2.137 0.018 0.002 -0.008
H25 1.883 4.409 -3.544 -0.004 -0.003 -0.006
H26 2.195 5.636 -2.288 0.007 0.004 0.006

C#CC[SiH2]Cc1ccc([N+](=O)[O-])cc1

Energy above the relaxed shape: 0.157 eV

atom x y z Fx Fy Fz
C1 -1.787 -2.345 -2.614 0.005 0.034 0.008
C2 -1.696 -1.153 -2.448 -0.048 0.074 -0.043
C3 -1.498 0.276 -2.252 -1.303 1.192 -1.512
Si4 0.311 0.733 -2.507 -0.038 0.053 -0.066
C5 1.383 -0.280 -1.343 -0.005 0.019 0.014
C6 0.971 -0.074 0.084 0.036 0.020 0.000
C7 1.473 1.002 0.823 -0.022 -0.016 0.007
C8 1.062 1.227 2.129 -0.008 -0.013 0.010
C9 0.135 0.362 2.690 0.023 0.018 -0.008
N10 -0.305 0.592 4.069 -0.011 -0.023 -0.016
O11 0.158 1.557 4.660 0.009 0.010 0.004
O12 -1.112 -0.194 4.545 -0.003 0.002 0.006
C13 -0.385 -0.714 1.988 -0.004 0.020 0.026
C14 0.037 -0.923 0.683 -0.031 -0.036 -0.009
H15 -1.903 -3.389 -2.763 0.001 -0.022 -0.003
H16 -2.180 0.902 -3.015 1.470 -1.355 1.660
H17 -1.795 0.562 -1.240 -0.074 0.041 -0.058
H18 0.485 2.171 -2.207 0.001 -0.013 0.003
H19 0.695 0.468 -3.908 0.002 -0.003 0.003
H20 2.426 0.008 -1.491 -0.012 0.001 0.001
H21 1.286 -1.330 -1.622 0.001 -0.021 -0.008
H22 2.196 1.668 0.373 0.012 0.011 -0.013
H23 1.446 2.050 2.711 -0.007 -0.009 -0.007
H24 -1.102 -1.365 2.464 0.003 0.000 -0.009
H25 -0.364 -1.754 0.118 0.005 0.015 0.009

C/N=C(\CC#N)CS(C)(=O)=O

Energy above the relaxed shape: 1.144 eV

atom x y z Fx Fy Fz
C1 1.690 1.936 -0.456 -0.839 0.502 -2.579
N2 1.333 0.674 0.068 -2.047 -3.020 1.154
C3 0.400 -0.077 -0.463 2.829 1.565 0.719
C4 -0.220 0.331 -1.739 -4.279 -0.016 1.616
C5 0.292 -0.223 -2.899 3.549 -2.584 -5.671
N6 0.815 -0.690 -3.872 -1.959 1.585 3.407
C7 -0.018 -1.404 0.138 2.540 0.854 -0.290
S8 -1.387 -1.253 1.106 1.544 -0.559 5.053
C9 -0.808 -0.297 2.533 0.600 -1.781 0.708
O10 -1.786 -2.554 1.509 -0.114 -0.653 0.048
O11 -2.274 -0.362 0.565 -3.894 2.934 -3.243
H12 0.841 2.667 -0.318 1.023 -0.505 0.023
H13 2.612 2.270 -0.011 0.049 0.275 0.169
H14 1.839 1.818 -1.584 0.041 0.573 1.273
H15 -1.301 -0.017 -1.687 0.910 0.269 -0.025
H16 -0.356 1.388 -1.798 0.330 0.807 -0.189
H17 -0.303 -2.112 -0.605 0.087 -0.681 -0.716
H18 0.766 -1.785 0.809 -0.133 -0.066 -0.505
H19 -0.263 0.594 2.262 -0.175 0.211 -0.337
H20 -1.670 -0.108 3.182 0.019 0.086 -0.498
H21 -0.131 -0.943 3.110 -0.081 0.205 -0.119

C#CC[C@@H]1COC(=O)[C@H]1N(C)C

Energy above the relaxed shape: 6.450 eV

atom x y z Fx Fy Fz
C1 0.109 -3.039 1.786 -5.672 4.782 -6.033
C2 -0.719 -2.402 1.006 4.825 -4.422 3.173
C3 -1.433 -1.781 -0.104 5.010 6.965 5.971
C4 -0.325 -0.539 -0.725 -6.947 -11.804 -8.273
C5 0.724 -1.497 -1.613 2.458 3.964 7.534
O6 1.702 -0.392 -1.732 1.074 0.625 -0.498
C7 1.530 0.522 -0.783 7.941 6.911 -2.878
O8 2.359 1.633 -0.739 -4.818 -6.335 0.032
C9 0.409 0.241 0.008 0.714 5.218 6.655
N10 -0.513 1.372 0.385 2.692 -1.403 6.173
C11 0.173 2.002 1.745 -1.619 0.003 -4.324
C12 -0.896 2.348 -0.527 6.670 -3.896 -6.049
H13 0.539 -3.570 2.523 1.253 -1.333 2.094
H14 -1.793 -2.339 -0.798 -2.356 -3.384 -4.280
H15 -2.049 -1.143 0.506 -1.551 0.231 -0.736
H16 -0.881 -0.038 -1.543 0.081 -0.183 0.702
H17 0.534 -1.740 -2.553 -1.293 -1.611 -3.697
H18 1.354 -2.172 -0.909 -1.866 0.144 -1.529
H19 0.793 -0.315 0.890 -0.343 0.558 0.207
H20 0.389 1.211 2.403 -0.243 -0.705 0.963
H21 1.052 2.529 1.456 0.980 0.127 -0.320
H22 -0.537 2.752 1.978 -0.769 0.325 1.199
H23 -1.466 3.007 -0.141 -4.173 4.365 2.539
H24 0.071 2.832 -0.992 -1.618 -0.101 0.729
H25 -1.299 1.790 -1.411 -0.429 0.957 0.646

O/C(=C\c1ccc(Cl)cc1)Cc1cccs1

Energy above the relaxed shape: 0.456 eV

atom x y z Fx Fy Fz
O1 0.552 -0.776 -1.023 0.033 -0.334 -0.180
C2 -0.392 0.160 -0.743 0.144 -0.199 0.230
C3 -0.116 1.213 0.031 0.300 0.019 0.103
C4 1.131 1.581 0.690 -0.094 0.898 0.175
C5 2.322 0.851 0.551 0.015 0.901 0.966
C6 3.453 1.272 1.224 1.436 0.612 1.023
C7 3.465 2.446 2.027 -0.483 -1.241 -1.273
Cl8 4.905 2.945 2.831 -0.040 -0.014 0.010
C9 2.306 3.192 2.092 -0.376 1.540 1.118
C10 1.139 2.791 1.468 1.002 -2.285 -1.204
C11 -1.734 -0.090 -1.351 -0.942 0.814 1.377
C12 -2.237 -1.469 -1.073 0.303 -0.935 -2.681
C13 -2.300 -2.474 -2.047 -0.927 -1.687 3.552
C14 -2.754 -3.771 -1.459 0.706 3.777 0.328
C15 -3.037 -3.611 -0.131 -0.013 -0.713 -0.274
S16 -2.721 -2.039 0.419 -0.322 0.192 1.416
H17 0.100 -1.579 -1.316 0.083 0.090 -0.017
H18 -0.931 1.882 0.177 -0.489 0.454 0.098
H19 2.387 -0.044 -0.006 -0.185 -0.570 -0.518
H20 4.398 0.707 1.184 -0.645 0.208 -0.151
H21 2.281 4.126 2.686 0.162 -0.680 -0.412
H22 0.241 3.347 1.512 -0.619 0.600 0.216
H23 -1.674 0.053 -2.406 0.005 -0.019 -0.885
H24 -2.461 0.662 -0.958 0.615 -0.449 -0.293
H25 -2.046 -2.386 -3.046 0.471 0.436 -1.705
H26 -2.831 -4.645 -2.004 -0.250 -1.583 -0.881
H27 -3.405 -4.356 0.565 0.110 0.168 -0.139